**Vibrations (calculated, gas phase, harmonic)**

Cc1ncc(/C=C\c2nnn[nH]2)c2c1CCCC2, C13H15N5

Harmonic vibrations (cm^-1): 16, 46, 52, 100, 108, 130, 143, 162, 215, 250, 280, 287, 308, 344, 426, 439, 458, 477, 504, 528, 563, 576, 619, 630, 654, 721, 732, 736, 749, 807, 830, 845, 862, 889, 922, 957, 968, 992, 999, 1011, 1038, 1057, 1066, 1070, 1087, 1101, 1107, 1108, 1162, 1192, 1204, 1217, 1254, 1264, 1281, 1293, 1302, 1310, 1340, 1366, 1376, 1380, 1394, 1407, 1415, 1433, 1451, 1474, 1479, 1487, 1496, 1498, 1501, 1507, 1565, 1598, 1627, 1701, 3013, 3016, 3028, 3035, 3039, 3076, 3078, 3092, 3094, 3100, 3152, 3158, 3159, 3202, 3641
Zero-point energy: 169.9 kcal/mol
Entropy at 298.15 K (vibrations below 60 cm^-1 counted as 60): 517.1 J/(mol K)
Rotational constants (GHz): 0.727, 0.273, 0.236

CS(=O)(=O)c1ccc2c(F)c[nH]c2c1, C9H8FNO2S

Harmonic vibrations (cm^-1): 38, 67, 138, 169, 213, 217, 228, 277, 294, 315, 329, 411, 421, 427, 506, 518, 532, 594, 602, 623, 632, 755, 763, 784, 791, 796, 832, 898, 927, 974, 975, 979, 1082, 1096, 1107, 1160, 1183, 1255, 1270, 1319, 1351, 1362, 1373, 1389, 1453, 1460, 1463, 1491, 1526, 1605, 1632, 1669, 3060, 3165, 3176, 3201, 3203, 3215, 3282, 3696
Zero-point energy: 100.5 kcal/mol
Entropy at 298.15 K (vibrations below 60 cm^-1 counted as 60): 452.3 J/(mol K)
Rotational constants (GHz): 1.694, 0.333, 0.297

CC(C)(CCO)[C@@H]1CC[C@@H]1Sc1ccns1, C12H19NOS2

Harmonic vibrations (cm^-1): 25, 34, 45, 57, 81, 120, 132, 158, 202, 218, 226, 246, 263, 266, 280, 306, 313, 345, 366, 401, 439, 455, 506, 538, 565, 596, 610, 676, 712, 737, 770, 801, 804, 836, 862, 909, 922, 930, 941, 952, 978, 993, 1004, 1015, 1032, 1037, 1078, 1090, 1091, 1101, 1112, 1175, 1198, 1208, 1242, 1246, 1253, 1261, 1266, 1272, 1285, 1298, 1302, 1315, 1348, 1388, 1399, 1410, 1426, 1438, 1458, 1474, 1480, 1492, 1498, 1502, 1512, 1517, 1523, 1536, 3012, 3021, 3026, 3035, 3050, 3063, 3066, 3071, 3073, 3093, 3099, 3105, 3108, 3123, 3128, 3137, 3199, 3231, 3853
Zero-point energy: 185.0 kcal/mol
Entropy at 298.15 K (vibrations below 60 cm^-1 counted as 60): 555.6 J/(mol K)
Rotational constants (GHz): 0.838, 0.242, 0.232

CC(C)(CCO)[C@@H]1CC[C@H]1Sc1ccns1, C12H19NOS2

Harmonic vibrations (cm^-1): 36, 39, 55, 77, 97, 120, 147, 161, 172, 195, 227, 250, 269, 273, 286, 305, 323, 334, 343, 380, 438, 453, 466, 525, 564, 581, 605, 680, 720, 768, 779, 782, 830, 836, 866, 910, 924, 943, 949, 955, 968, 990, 1008, 1021, 1028, 1055, 1068, 1081, 1088, 1096, 1112, 1148, 1200, 1220, 1240, 1246, 1251, 1260, 1265, 1271, 1272, 1303, 1308, 1334, 1353, 1387, 1399, 1410, 1424, 1430, 1435, 1485, 1487, 1493, 1501, 1506, 1515, 1517, 1523, 1526, 3018, 3025, 3028, 3032, 3046, 3063, 3064, 3076, 3088, 3100, 3102, 3105, 3111, 3113, 3128, 3140, 3200, 3228, 3813
Zero-point energy: 184.9 kcal/mol
Entropy at 298.15 K (vibrations below 60 cm^-1 counted as 60): 552.9 J/(mol K)
Rotational constants (GHz): 0.581, 0.359, 0.291

C#CN1CO[C@@H](NC(=O)c2nnn[nH]2)[C@@H]1N, C7H9N7O2

Harmonic vibrations (cm^-1): 32, 42, 44, 70, 92, 117, 136, 165, 204, 224, 232, 299, 344, 385, 433, 478, 486, 532, 562, 588, 614, 634, 640, 675, 687, 742, 769, 802, 815, 848, 897, 960, 1004, 1016, 1055, 1072, 1079, 1089, 1120, 1128, 1132, 1160, 1217, 1221, 1222, 1238, 1254, 1310, 1348, 1362, 1396, 1420, 1450, 1478, 1541, 1562, 1605, 1664, 1762, 2192, 3035, 3088, 3123, 3172, 3470, 3506, 3577, 3596, 3651
Zero-point energy: 117.0 kcal/mol
Entropy at 298.15 K (vibrations below 60 cm^-1 counted as 60): 510.7 J/(mol K)
Rotational constants (GHz): 1.195, 0.266, 0.237

O=C[C@@H](CCC(=O)O)C1CCC1, C9H14O3

Harmonic vibrations (cm^-1): 23, 42, 47, 78, 83, 99, 142, 180, 233, 284, 299, 384, 449, 480, 523, 527, 643, 653, 656, 775, 788, 799, 897, 911, 939, 945, 960, 970, 998, 1033, 1076, 1097, 1122, 1133, 1158, 1181, 1207, 1208, 1232, 1260, 1264, 1272, 1284, 1291, 1302, 1315, 1345, 1368, 1399, 1416, 1438, 1469, 1483, 1491, 1500, 1518, 1776, 1818, 2890, 3033, 3042, 3049, 3053, 3055, 3060, 3072, 3083, 3102, 3117, 3120, 3136, 3772
Zero-point energy: 138.4 kcal/mol
Entropy at 298.15 K (vibrations below 60 cm^-1 counted as 60): 479.5 J/(mol K)
Rotational constants (GHz): 1.569, 0.432, 0.359